Computed enthalpies of isomers (gas phase, 298.15 K, from a machine-learned potential, ±0.013 eV)

C12H13NO3:

isomer	enthalpy above the lowest of these (eV)
C/C=C(\NC(=O)c1ccccc1)C(=O)OC	0.000
C/C=C(/NC(=O)c1ccccc1)C(=O)OC	0.095

C13H21N6O4P:

isomer	enthalpy above the lowest of these (eV)
CC(=O)N[C@]1(O)NCC[C@@](C=O)(P(C)C)[C@@H]1C(=O)c1nnnn1C	0.000
CC(=O)N[C@]1(O)NCC[C@](C=O)(P(C)C)[C@H]1C(=O)c1nnnn1C	0.073
CC(=O)N[C@]1(O)NCC[C@](C=O)(P(C)C)[C@@H]1C(=O)c1nnnn1C	0.113
CC(=O)N[C@]1(O)NCC[C@@](C=O)(P(C)C)[C@H]1C(=O)c1nnnn1C	0.285